Computed acidities (gas phase, 298.15 K, from a machine-learned potential, ±0.5 kcal/mol)

COC(=O)CC(=O)CCO:

| ion formed | atom | deprotonation enthalpy (kcal/mol) |
| --- | --- | --- |
| COC(=O)[CH-]C(=O)CCO | C | 334.7 |
| COC(=O)CC(=O)[CH-]CO | C | 353.7 |

COC(=O)CC(=O)CF:

| ion formed | atom | deprotonation enthalpy (kcal/mol) |
| --- | --- | --- |
| COC(=O)[CH-]C(=O)CF | C | 337.6 |
| COC(=O)CC(=O)[CH-]F | C | 358.4 |

COC(=O)CC(=O)CN:

| ion formed | atom | deprotonation enthalpy (kcal/mol) |
| --- | --- | --- |
| COC(=O)[CH-]C(=O)CN | C | 339.2 |
| COC(=O)CC(=O)[CH-]N | C | 358.8 |
| COC(=O)CC(=O)C[NH-] | N | 379.8 |

COC(=O)CC(=O)CN(C)C:

| ion formed | atom | deprotonation enthalpy (kcal/mol) |
| --- | --- | --- |
| COC(=O)[CH-]C(=O)CN(C)C | C | 343.6 |
| COC(=O)CC(=O)[CH-]N(C)C | C | 359.9 |